Enthalpies of homolysis (computed, gas phase, 298.15 K, ±1.8 kJ/mol)

**OB(O)C1C=CC1**

| bond | radicals formed | enthalpy of homolysis (kJ/mol) |
| --- | --- | --- |
| B-O | hydroxyl radical, [OH] + O[B]C1C=CC1 | 628.3 |
| O-H | [O]B(O)C1C=CC1 + hydrogen atom, [H] | 474.3 |
| C-H | OB(O)C1C=[C]C1 + hydrogen atom, [H] | 463.9 |
| C-H | OB(O)C1[C]=CC1 + hydrogen atom, [H] | 463.8 |
| C-B | O[B]O + [CH]1C=CC1 | 392.3 |
| C-H | OB(O)C1[CH]C=C1 + hydrogen atom, [H] | 378.0 |
| C-H | OB(O)[C]1C=CC1 + hydrogen atom, [H] | 355.9 |

**OC1=CCC1**

| bond | radicals formed | enthalpy of homolysis (kJ/mol) |
| --- | --- | --- |
| C-H | OC1=[C]CC1 + hydrogen atom, [H] | 476.6 |
| C-O | hydroxyl radical, [OH] + [C]1=CCC1 | 475.0 |
| C-H | OC1=C[CH]C1 + hydrogen atom, [H] | 390.9 |
| C-H | OC1=CC[CH]1 + hydrogen atom, [H] | 385.0 |
| O-H | [O]C1=CCC1 + hydrogen atom, [H] | 328.9 |

**OCC1=CCC1**

| bond | radicals formed | enthalpy of homolysis (kJ/mol) |
| --- | --- | --- |
| C-H | OCC1=[C]CC1 + hydrogen atom, [H] | 469.3 |
| O-H | [O]CC1=CCC1 + hydrogen atom, [H] | 442.6 |
| C-C | [CH2]O + [C]1=CCC1 | 417.4 |
| C-H | OCC1=CC[CH]1 + hydrogen atom, [H] | 384.7 |
| C-H | OCC1=C[CH]C1 + hydrogen atom, [H] | 381.3 |
| C-H | O[CH]C1=CCC1 + hydrogen atom, [H] | 334.7 |
| C-O | hydroxyl radical, [OH] + [CH2]C1=CCC1 | 327.3 |

**OCCC1C=C(Br)C1**

| bond | radicals formed | enthalpy of homolysis (kJ/mol) |
| --- | --- | --- |
| C-H | OCCC1[C]=C(Br)C1 + hydrogen atom, [H] | 475.5 |
| O-H | [O]CCC1C=C(Br)C1 + hydrogen atom, [H] | 439.8 |
| C-H | OC[CH]C1C=C(Br)C1 + hydrogen atom, [H] | 416.4 |
| C-H | O[CH]CC1C=C(Br)C1 + hydrogen atom, [H] | 397.2 |
| C-O | hydroxyl radical, [OH] + [CH2]CC1C=C(Br)C1 | 393.6 |
| C-H | OCCC1[CH]C(Br)=C1 + hydrogen atom, [H] | 386.5 |
| C-H | OCC[C]1C=C(Br)C1 + hydrogen atom, [H] | 377.7 |
| C-C | [CH2]O + [CH2]C1C=C(Br)C1 | 360.5 |
| C-Br | OCCC1C=[C]C1 + bromine atom, [Br] | 350.6 |
| C-C | [CH2]CO + BrC1=C[CH]C1 | 342.4 |

**OCCC1C=CC1**

| bond | radicals formed | enthalpy of homolysis (kJ/mol) |
| --- | --- | --- |
| C-H | OCCC1C=[C]C1 + hydrogen atom, [H] | 464.9 |
| C-H | OCCC1[C]=CC1 + hydrogen atom, [H] | 463.7 |
| O-H | [O]CCC1C=CC1 + hydrogen atom, [H] | 437.4 |
| C-H | OC[CH]C1C=CC1 + hydrogen atom, [H] | 414.0 |
| C-H | O[CH]CC1C=CC1 + hydrogen atom, [H] | 396.9 |
| C-O | hydroxyl radical, [OH] + [CH2]CC1C=CC1 | 393.1 |
| C-H | OCCC1[CH]C=C1 + hydrogen atom, [H] | 380.6 |
| C-H | OCC[C]1C=CC1 + hydrogen atom, [H] | 373.1 |
| C-C | [CH2]O + [CH2]C1C=CC1 | 358.7 |
| C-C | [CH2]CO + [CH]1C=CC1 | 337.8 |

**SC1=CC(Br)C1**

| bond | radicals formed | enthalpy of homolysis (kJ/mol) |
| --- | --- | --- |
| C-H | SC1=[C]C(Br)C1 + hydrogen atom, [H] | 481.6 |
| C-H | SC1=CC(Br)[CH]1 + hydrogen atom, [H] | 385.6 |
| C-H | SC1=C[C](Br)C1 + hydrogen atom, [H] | 382.7 |
| C-S | sulfanyl radical, [SH] + BrC1C=[C]C1 | 380.0 |
| S-H | [S]C1=CC(Br)C1 + hydrogen atom, [H] | 337.5 |
| C-Br | SC1=C[CH]C1 + bromine atom, [Br] | 259.7 |

**SC1=CC(C2CO2)C1**

| bond | radicals formed | enthalpy of homolysis (kJ/mol) |
| --- | --- | --- |
| C-H | SC1=[C]C(C2CO2)C1 + hydrogen atom, [H] | 473.5 |
| C-H | SC1=CC(C2[CH]O2)C1 + hydrogen atom, [H] | 433.7 |
| C-H | SC1=CC([C]2CO2)C1 + hydrogen atom, [H] | 428.2 |
| C-H | SC1=CC(C2CO2)[CH]1 + hydrogen atom, [H] | 386.0 |
| C-S | sulfanyl radical, [SH] + [C]1=CC(C2CO2)C1 | 377.7 |
| C-H | SC1=C[C](C2CO2)C1 + hydrogen atom, [H] | 366.8 |
| C-C | SC1=C[CH]C1 + [CH]1CO1 | 362.8 |
| S-H | [S]C1=CC(C2CO2)C1 + hydrogen atom, [H] | 333.4 |

**SC1C=CC1**

| bond | radicals formed | enthalpy of homolysis (kJ/mol) |
| --- | --- | --- |
| C-H | SC1[C]=CC1 + hydrogen atom, [H] | 471.8 |
| C-H | SC1C=[C]C1 + hydrogen atom, [H] | 469.2 |
| C-H | SC1[CH]C=C1 + hydrogen atom, [H] | 379.1 |
| S-H | [S]C1C=CC1 + hydrogen atom, [H] | 365.5 |
| C-H | S[C]1C=CC1 + hydrogen atom, [H] | 365.1 |
| C-S | sulfanyl radical, [SH] + [CH]1C=CC1 | 278.7 |